Computed positions (Å), relaxed molecules. Atoms in the order of the SMILES, hydrogens last

C#CC/C(=N\COC(C)=O)OC

atom x y z
C1 -3.181 -1.393 -1.770
C2 -2.666 -0.808 -0.851
C3 -2.023 -0.105 0.256
C4 -0.747 -0.787 0.699
N5 0.361 -0.870 0.088
C6 0.488 -0.260 -1.203
O7 1.606 0.637 -1.193
C8 1.369 1.829 -0.616
C9 2.612 2.665 -0.581
O10 0.291 2.165 -0.194
O11 -0.906 -1.340 1.910
C12 0.242 -2.007 2.438
H13 -3.647 -1.907 -2.574
H14 -1.776 0.917 -0.037
H15 -2.695 -0.062 1.108
H16 -0.390 0.288 -1.543
H17 0.757 -1.018 -1.933
H18 2.993 2.799 -1.591
H19 2.390 3.625 -0.131
H20 3.377 2.147 -0.004
H21 -0.068 -2.389 3.405
H22 1.070 -1.311 2.542
H23 0.545 -2.816 1.778

N/C=C\c1cccc(-c2ccccc2)c1

atom x y z
N1 2.104 2.857 0.554
C2 1.073 3.721 0.204
C3 -0.217 3.411 -0.013
C4 -0.843 2.094 0.123
C5 -2.186 2.011 0.513
C6 -2.806 0.781 0.669
C7 -2.104 -0.397 0.434
C8 -0.771 -0.345 0.021
C9 -0.016 -1.588 -0.250
C10 -0.169 -2.707 0.573
C11 0.543 -3.874 0.329
C12 1.423 -3.944 -0.746
C13 1.582 -2.838 -1.574
C14 0.870 -1.671 -1.328
C15 -0.159 0.901 -0.137
H16 2.859 3.301 1.047
H17 1.814 2.002 1.001
H18 1.389 4.746 0.068
H19 -0.871 4.233 -0.270
H20 -2.737 2.923 0.699
H21 -3.844 0.735 0.969
H22 -2.597 -1.354 0.539
H23 -0.835 -2.652 1.424
H24 0.418 -4.725 0.983
H25 1.979 -4.851 -0.937
H26 2.258 -2.886 -2.417
H27 0.985 -0.822 -1.988
H28 0.863 0.938 -0.489

NC(=O)COC(=O)/C=C/[SiH3]

atom x y z
N1 0.108 3.082 1.608
C2 1.307 2.545 1.920
O3 2.146 3.098 2.601
C4 1.594 1.166 1.365
O5 0.473 0.686 0.616
C6 0.659 -0.521 0.038
O7 1.679 -1.149 0.134
C8 -0.550 -0.939 -0.712
C9 -0.573 -2.099 -1.379
Si10 -2.057 -2.685 -2.335
H11 -0.549 2.580 1.042
H12 -0.109 3.995 1.958
H13 1.811 0.493 2.192
H14 2.476 1.220 0.731
H15 -1.396 -0.263 -0.688
H16 0.334 -2.695 -1.332
H17 -3.117 -1.666 -2.217
H18 -2.531 -3.970 -1.788
H19 -1.700 -2.877 -3.753

CP(C)CNC(=O)[C@@H](N)[C@@H]1CO1

atom x y z
C1 -2.690 -0.094 -1.541
P2 -1.802 -1.637 -1.974
C3 -2.040 -2.563 -0.404
C4 -0.050 -1.071 -1.737
N5 0.251 -0.411 -0.488
C6 0.335 0.930 -0.384
O7 0.193 1.710 -1.313
C8 0.684 1.440 1.013
N9 0.514 0.423 2.043
C10 2.128 1.895 0.962
C11 3.231 0.988 1.259
O12 2.802 1.974 2.216
H13 -2.507 0.661 -2.304
H14 -3.758 -0.301 -1.507
H15 -2.374 0.301 -0.575
H16 -1.794 -1.962 0.473
H17 -1.427 -3.464 -0.407
H18 -3.082 -2.871 -0.330
H19 0.176 -0.370 -2.540
H20 0.599 -1.939 -1.856
H21 0.384 -0.925 0.368
H22 0.066 2.328 1.171
H23 -0.447 0.406 2.357
H24 1.081 0.684 2.842
H25 2.305 2.728 0.295
H26 4.203 1.179 0.823
H27 3.017 -0.034 1.540

COC(=O)c1cccc(/C=C/CC(C)=O)c1

atom x y z
C1 -3.521 2.500 -4.360
O2 -3.249 1.524 -3.351
C3 -2.039 1.643 -2.781
O4 -1.246 2.500 -3.091
C5 -1.794 0.612 -1.740
C6 -2.742 -0.353 -1.413
C7 -2.448 -1.287 -0.424
C8 -1.224 -1.262 0.226
C9 -0.257 -0.302 -0.100
C10 1.057 -0.239 0.551
C11 1.572 -1.151 1.381
C12 2.918 -1.016 2.009
C13 2.901 -1.199 3.517
C14 4.167 -0.818 4.240
O15 1.933 -1.633 4.099
C16 -0.564 0.634 -1.085
H17 -3.487 3.500 -3.937
H18 -4.515 2.271 -4.726
H19 -2.789 2.429 -5.160
H20 -3.695 -0.368 -1.921
H21 -3.181 -2.035 -0.155
H22 -1.022 -1.986 1.004
H23 1.649 0.639 0.311
H24 1.013 -2.039 1.644
H25 3.374 -0.054 1.770
H26 3.606 -1.779 1.624
H27 5.039 -1.225 3.729
H28 4.267 0.268 4.234
H29 4.130 -1.171 5.265
H30 0.151 1.397 -1.362

CP(C)C=C=CCCCl

atom x y z
C1 0.035 -0.367 1.983
P2 1.839 -0.442 1.676
C3 2.263 1.336 1.891
C4 1.855 -0.515 -0.145
C5 0.805 -0.779 -0.878
C6 -0.276 -1.052 -1.566
C7 -1.193 0.009 -2.111
C8 -2.551 0.018 -1.434
Cl9 -3.440 -1.507 -1.727
H10 -0.440 0.427 1.405
H11 -0.131 -0.190 3.045
H12 -0.423 -1.319 1.719
H13 3.280 1.511 1.541
H14 2.226 1.585 2.952
H15 1.579 1.983 1.343
H16 2.824 -0.399 -0.622
H17 -0.543 -2.086 -1.747
H18 -1.334 -0.133 -3.184
H19 -0.741 0.991 -1.961
H20 -3.179 0.815 -1.820
H21 -2.456 0.117 -0.357

C[C@@H]1CN1

atom x y z
C1 -0.826 0.410 -1.053
C2 -0.051 -0.443 -0.093
C3 0.364 0.077 1.225
N4 1.345 -0.043 0.130
H5 -1.898 0.320 -0.875
H6 -0.539 1.452 -0.933
H7 -0.623 0.118 -2.083
H8 -0.246 -1.507 -0.143
H9 0.436 -0.612 2.054
H10 0.118 1.096 1.488
H11 1.918 -0.864 0.283

Nc1ccc([C@@H]2CC[C@@H](N)C2=O)cc1

atom x y z
N1 -1.361 -4.605 -0.789
C2 -1.141 -3.234 -0.626
C3 -1.503 -2.592 0.560
C4 -1.233 -1.245 0.748
C5 -0.584 -0.493 -0.236
C6 -0.312 0.974 -0.018
C7 0.521 1.711 -1.074
C8 1.077 2.925 -0.324
C9 1.501 2.327 1.013
N10 1.639 3.251 2.117
C11 0.401 1.315 1.292
O12 0.118 0.915 2.395
C13 -0.232 -1.140 -1.418
C14 -0.503 -2.489 -1.614
H15 -1.436 -4.897 -1.750
H16 -2.126 -4.964 -0.242
H17 -1.996 -3.154 1.343
H18 -1.517 -0.771 1.676
H19 -1.272 1.497 0.074
H20 1.350 1.079 -1.401
H21 -0.059 1.980 -1.953
H22 0.296 3.665 -0.143
H23 1.894 3.413 -0.853
H24 2.399 1.713 0.834
H25 1.462 2.752 2.982
H26 2.573 3.630 2.165
H27 0.259 -0.593 -2.212
H28 -0.213 -2.967 -2.541